Acidities of CC(=O)NCC(F)(F)F (calculated, gas phase, 298.15 K, machine-learned potential, ±0.02 eV)

| ion formed | atom | deprotonation enthalpy (eV) |
| --- | --- | --- |
| CC(=O)[N-]CC(F)(F)F | N | 15.109 |
| [CH2-]C(=O)NCC(F)(F)F | C | 15.958 |